## Calculated bond strengths (isolated molecules, 298.15 K, machine-learned potential, ±0.02 eV)

### CC(Br)CCS(C)(=O)=O

bond,radicals formed,bond dissociation enthalpy (eV)
C-H,[CH2]S(=O)(=O)CCC(C)Br + [H],4.515
C-H,CC(Br)C[CH]S(C)(=O)=O + [H],4.339
C-H,[CH2]C(Br)CCS(C)(=O)=O + [H],4.333
C-H,C[C](Br)CCS(C)(=O)=O + [H],4.248
C-H,CC(Br)[CH]CS(C)(=O)=O + [H],4.158
C-C,[CH2]C(C)Br + [CH2]S(C)(=O)=O,3.954
C-C,[CH3] + CS(=O)(=O)CC[CH]Br,3.930
C-C,C[CH]Br + [CH2]CS(C)(=O)=O,3.848
C-S,[CH2]CC(C)Br + C[S](=O)=O,3.153
C-Br,C[CH]CCS(C)(=O)=O + [Br],3.128
C-S,CC(Br)CC[S](=O)=O + [CH3],3.119

### CC(Br)CC[N+](=O)[O-]

bond,radicals formed,bond dissociation enthalpy (eV)
C-H,[CH2]C(Br)CC[N+](=O)[O-] + [H],4.342
C-H,CC(Br)[CH]C[N+](=O)[O-] + [H],4.252
C-H,C[C](Br)CC[N+](=O)[O-] + [H],4.224
C-H,CC(Br)C[CH][N+](=O)[O-] + [H],4.207
C-C,C[CH]Br + [CH2]C[N+](=O)[O-],3.925
C-C,[CH3] + O=[N+]([O-])CC[CH]Br,3.915
C-C,[CH2]C(C)Br + [CH2][N+](=O)[O-],3.850
C-Br,C[CH]CC[N+](=O)[O-] + [Br],3.095
C-N,[CH2]CC(C)Br + O=[N+][O-],2.694

### CC(C#N)CCBr

bond,radicals formed,bond dissociation enthalpy (eV)
C-C,C[CH]CCBr + [C]#N,5.197
C-H,[CH2]C(C#N)CCBr + [H],4.471
C-H,CC(C#N)C[CH]Br + [H],4.302
C-H,CC(C#N)[CH]CBr + [H],4.258
C-C,[CH2]C(C)C#N + [CH2]Br,3.971
C-H,C[C](C#N)CCBr + [H],3.965
C-C,[CH3] + N#C[CH]CCBr,3.625
C-C,C[CH]C#N + [CH2]CBr,3.448
C-Br,[CH2]CC(C)C#N + [Br],3.096

### CC(C#N)CCC#N

bond,radicals formed,bond dissociation enthalpy (eV)
C-C,[CH2]CC(C)C#N + [C]#N,5.236
C-C,C[CH]CCC#N + [C]#N,5.171
C-H,[CH2]C(C#N)CCC#N + [H],4.478
C-H,CC(C#N)[CH]CC#N + [H],4.430
C-H,CC(C#N)C[CH]C#N + [H],4.075
C-H,C[C](C#N)CCC#N + [H],3.940
C-C,[CH2]C(C)C#N + [CH2]C#N,3.666
C-C,[CH3] + N#C[CH]CCC#N,3.616
C-C,C[CH]C#N + [CH2]CC#N,3.571